## Geometry and vibrations of C#Cc1[nH]cnc1NC(=O)c1cscc1OCOCC, C13H13N3O3S (computed, isolated molecules, Å, at the energy minimum)

33
C#Cc1[nH]cnc1NC(=O)c1cscc1OCOCC C13H13N3O3S
C -1.40 -0.40 -1.55
H -2.52 -5.93 0.60
H 2.33 4.47 1.09
N -0.52 -3.10 3.51
C 0.16 -1.98 3.81
O 1.43 2.86 -1.73
C 2.53 3.90 0.19
C -1.51 -1.27 -0.35
H 2.02 1.16 -2.59
H 0.67 4.43 -0.75
C -1.54 -4.12 1.55
H 3.15 4.50 -0.47
O -2.48 -1.97 -0.16
C -2.38 -0.44 -2.51
C 1.75 1.52 -1.59
N -0.45 -1.20 0.51
H 3.09 3.01 0.48
H 0.24 -0.49 0.35
C -0.39 0.55 -1.90
H 0.57 -1.78 4.79
O 0.69 0.74 -1.08
C -0.89 -3.04 2.18
C -0.40 -1.82 1.76
C -0.63 1.19 -3.09
N 0.26 -1.18 2.77
H -0.73 -3.86 4.13
H -3.25 -1.08 -2.48
C 1.23 3.54 -0.49
S -2.09 0.63 -3.79
H -0.06 1.98 -3.54
C -2.05 -5.10 1.06
H 2.57 1.35 -0.89
H 0.60 2.93 0.16

Frequencies (harmonic, cm-1): 14, 19, 28, 42, 51, 72, 80, 113, 144, 156, 168, 188, 195, 245, 254, 296, 313, 325, 356, 393, 445, 471, 478, 514, 524, 540, 555, 584, 601, 618, 652, 658, 666, 678, 705, 709, 727, 777, 800, 809, 830, 843, 860, 878, 902, 911, 957, 1018, 1026, 1086, 1108, 1118, 1129, 1171, 1188, 1194, 1206, 1231, 1237, 1286, 1298, 1327, 1354, 1376, 1397, 1423, 1430, 1439, 1477, 1494, 1500, 1506, 1508, 1520, 1526, 1588, 1598, 1635, 1742, 2173, 3047, 3055, 3061, 3112, 3122, 3127, 3138, 3260, 3268, 3271, 3464, 3580, 3674
Zero-point energy: 156.7 kcal/mol
Entropy at 298.15 K (vibrations below 60 cm^-1 counted as 60): 601.5 J/(mol K)
Rotational constants (GHz): 0.413, 0.199, 0.140